Bond strengths (calculated, isolated molecules, 298.15 K, ±0.6 kcal/mol):

C=CC=CC=C[SiH3]:

bond  radicals formed                           bond dissociation enthalpy (kcal/mol)
C-C   [CH]=C (vinyl radical) + [CH]=CC=C[SiH3]  117.7
C-C   [CH]=CC=C + [CH]=C[SiH3]                  115.7
C-Si  [CH]=CC=CC=C + [SiH3]                     98.5
C-H   [CH]=CC=CC=C[SiH3] + [H] (hydrogen atom)  111.9
C-H   C=[C]C=CC=C[SiH3] + [H] (hydrogen atom)   95.8
C-H   C=C[C]=CC=C[SiH3] + [H] (hydrogen atom)   103.6
C-H   C=CC=[C]C=C[SiH3] + [H] (hydrogen atom)   103.0
C-H   C=CC=C[C]=C[SiH3] + [H] (hydrogen atom)   94.3
C-H   C=CC=CC=[C][SiH3] + [H] (hydrogen atom)   104.3
Si-H  C=CC=CC=C[SiH2] + [H] (hydrogen atom)     89.1

C=CC=CC=Cc1ccc(N)cc1:

bond  radicals formed                                bond dissociation enthalpy (kcal/mol)
C-C   [CH]=C (vinyl radical) + [CH]=CC=Cc1ccc(N)cc1  117.8
C-C   [CH]=CC=C + [CH]=Cc1ccc(N)cc1                  119.2
C-C   [CH]=CC=CC=C + Nc1cc[c]cc1                     119.6
C-N   C=CC=CC=Cc1cc[c]cc1 + [NH2] (amino radical)    104.6
C-H   [CH]=CC=CC=Cc1ccc(N)cc1 + [H] (hydrogen atom)  111.8
C-H   C=[C]C=CC=Cc1ccc(N)cc1 + [H] (hydrogen atom)   94.9
C-H   C=C[C]=CC=Cc1ccc(N)cc1 + [H] (hydrogen atom)   104.0
C-H   C=CC=[C]C=Cc1ccc(N)cc1 + [H] (hydrogen atom)   99.2
C-H   C=CC=C[C]=Cc1ccc(N)cc1 + [H] (hydrogen atom)   97.4
C-H   C=CC=CC=[C]c1ccc(N)cc1 + [H] (hydrogen atom)   105.4
C-H   C=CC=CC=Cc1[c]cc(N)cc1 + [H] (hydrogen atom)   111.9
C-H   C=CC=CC=Cc1c[c]c(N)cc1 + [H] (hydrogen atom)   113.0
N-H   C=CC=CC=Cc1ccc([NH])cc1 + [H] (hydrogen atom)  87.3

C=CC=CC=Cc1ccc([N+](=O)[O-])cc1:

bond  radicals formed                                           bond dissociation enthalpy (kcal/mol)
C-C   [CH]=C (vinyl radical) + [CH]=CC=Cc1ccc([N+](=O)[O-])cc1  118.0
C-C   [CH]=CC=C + [CH]=Cc1ccc([N+](=O)[O-])cc1                  119.4
C-C   [CH]=CC=CC=C + O=[N+]([O-])c1cc[c]cc1                     119.4
C-H   [CH]=CC=CC=Cc1ccc([N+](=O)[O-])cc1 + [H] (hydrogen atom)  112.7
C-H   C=[C]C=CC=Cc1ccc([N+](=O)[O-])cc1 + [H] (hydrogen atom)   93.3
C-H   C=C[C]=CC=Cc1ccc([N+](=O)[O-])cc1 + [H] (hydrogen atom)   104.0
C-H   C=CC=[C]C=Cc1ccc([N+](=O)[O-])cc1 + [H] (hydrogen atom)   98.9
C-H   C=CC=C[C]=Cc1ccc([N+](=O)[O-])cc1 + [H] (hydrogen atom)   97.2
C-H   C=CC=CC=[C]c1ccc([N+](=O)[O-])cc1 + [H] (hydrogen atom)   104.8
C-H   C=CC=CC=Cc1[c]cc([N+](=O)[O-])cc1 + [H] (hydrogen atom)   112.6
C-H   C=CC=CC=Cc1c[c]c([N+](=O)[O-])cc1 + [H] (hydrogen atom)   115.3
C-N   C=CC=CC=Cc1cc[c]cc1 + O=[N+][O-]                          74.2